Calculated geometry (isolated molecules, Å, at the energy minimum)

**N#Cc1coc(-c2ccccc2)n1, C10H6N2O**

19
N#Cc1coc(-c2ccccc2)n1
C 2.5743 1.8158 0.9199
N -1.7667 -0.8582 0.3781
N -4.8023 -2.6683 0.1473
C 2.5446 1.2980 -0.3703
C 1.5239 1.5605 1.7974
H -0.3787 0.5834 2.0567
C -3.7820 -2.1956 -0.1262
H 3.4125 2.4173 1.2411
C -2.5298 -1.6253 -0.4907
O -0.7352 -1.0288 -1.5887
H 1.4410 0.1213 -1.7886
H 1.5460 1.9627 2.7998
H -2.1175 -2.2064 -2.6152
H 3.3585 1.4947 -1.0530
C 0.4170 0.2713 0.0934
C -1.8950 -1.7230 -1.6835
C 0.4449 0.7906 1.3891
C -0.7242 -0.5349 -0.3194
C 1.4687 0.5249 -0.7871

Rotational constants (GHz): 2.800, 0.412, 0.359

**COC(=O)COC(=O)[C@H](O)S(C)(=O)=O, C6H10O7S**

24
COC(=O)COC(=O)[C@H](O)S(C)(=O)=O
H -0.1943 -4.3350 2.8252
O -0.9085 2.2927 -1.0513
O 0.4381 2.4694 -2.8475
H 0.5906 4.2302 -3.8173
C -0.1392 1.8152 -1.8379
S -0.0022 -2.6053 1.3244
H 1.3974 0.3257 -1.8009
H 0.3920 4.3837 -2.0483
C 0.0744 3.8547 -2.9424
O 0.0809 -0.3978 2.7741
C -0.4017 -0.8342 1.5510
O 1.1867 0.6751 0.6326
C -0.4156 -3.2728 2.9036
O -0.2718 -0.3349 -0.7591
H -0.0400 -0.1212 -2.7474
C 0.2623 -0.0653 0.4247
O 1.4172 -2.6950 1.1450
C 0.3117 0.3703 -1.8458
H -1.0016 3.9518 -3.0551
H 0.1943 -2.7981 3.6638
H -1.4867 -0.7484 1.4972
H 0.8865 0.1038 2.5808
O -0.8953 -3.1467 0.3453
H -1.4753 -3.1181 3.0852

Rotational constants (GHz): 1.688, 0.287, 0.271

**C=CO[C@H](/C=C/C(N)=O)c1ccc(OC)cc1, C13H15NO3**

32
C=CO[C@H](/C=C/C(N)=O)c1ccc(OC)cc1
C -2.1306 2.3075 -1.1184
C 0.3773 1.7087 0.6408
H -0.9835 -5.6058 -0.0019
N 2.6363 4.3414 -0.3840
H -2.0532 3.0702 0.8682
H -3.1893 3.9053 -0.3302
C 2.1266 3.4012 0.4588
O -1.2757 1.2540 -1.0866
H -1.3618 -3.6626 1.1244
H -1.5827 0.9401 0.9220
H 1.3438 -0.2071 -1.1513
C -1.1121 -1.5738 0.7189
O 0.7813 -4.5563 -0.3046
C 0.9711 2.6456 -0.0945
C 0.3487 -3.2806 -0.1342
C 0.7495 -0.9655 -0.6600
H 1.9662 -2.5990 -1.3524
H 2.1817 4.5731 -1.2452
C 0.0490 -5.5738 0.3498
C -0.3695 -0.5885 0.0883
H 0.7641 1.5109 1.6345
O 2.5950 3.1975 1.5635
C -2.4699 3.1291 -0.1245
C -0.7723 0.8600 0.1903
C 1.1043 -2.2950 -0.7763
H -1.9837 -1.2985 1.2989
H -2.5415 2.4157 -2.1121
C -0.7632 -2.9211 0.6195
H 0.0594 -5.4325 1.4317
H 3.3742 4.9295 -0.0438
H 0.5448 -6.5056 0.1009
H 0.6160 2.8759 -1.0908

Rotational constants (GHz): 0.783, 0.220, 0.187

**C=CO[C@H](/C=C\C(N)=O)c1ccc(OC)cc1, C13H15NO3**

32
C=CO[C@H](/C=C\C(N)=O)c1ccc(OC)cc1
C 2.5406 -1.1546 1.5752
H 1.3703 0.1221 2.7341
C -0.3716 1.0966 -1.8783
H 0.3977 -0.8305 -1.3216
H -1.7154 3.3362 0.2701
H 4.5753 -2.6519 1.2689
C 0.0181 -0.8773 1.3538
H 3.4361 -0.8460 2.1001
C 1.3742 -0.6110 1.9353
H -0.1452 0.9554 -2.9237
C -0.9407 1.4061 0.8272
O 1.8602 -2.4601 -0.3155
O -0.8514 -0.9015 2.4869
N 3.9365 -2.7705 0.5069
H 0.0169 3.0680 -3.7910
C -2.0930 -1.4144 2.2881
O -1.3129 3.3166 -2.2174
C -1.0516 3.1808 -3.5998
H -1.4078 4.0948 -4.0631
C -2.6310 -1.8522 1.1501
C 2.7116 -2.1745 0.5106
H -1.1760 1.5218 1.8762
H -2.1242 -1.8219 0.1992
H -3.6352 -2.2434 1.1832
H -1.5859 2.3275 -4.0209
H -0.0014 -1.8421 0.8507
H -2.6370 -1.4333 3.2215
C -1.2488 2.4200 -0.0625
C -0.3513 0.2221 0.3795
C -0.0696 0.0806 -0.9721
H 4.0785 -3.5323 -0.1306
C -0.9660 2.2688 -1.4212

Rotational constants (GHz): 0.626, 0.289, 0.228

**CC(=O)N[C@H](C)OC(C)=O, C6H11NO3**

21
CC(=O)N[C@H](C)OC(C)=O
C 1.4498 1.7044 -0.5299
C -0.0273 -1.7870 -2.6581
H 0.6629 2.0982 -1.1672
C -0.3409 -0.0888 2.0928
H -2.3073 0.8258 2.2429
C 1.0229 0.4142 0.1342
N -0.1749 0.5519 0.8930
H 1.6837 2.4357 0.2410
C -1.7226 0.0227 2.6854
H 0.9102 -1.7748 -3.2100
H 1.7825 0.0482 0.8172
C -0.0771 -0.6138 -1.7263
O 0.5557 -0.6987 2.6414
H -0.0589 -2.7102 -2.0837
H -0.9774 0.9263 0.4178
O 0.9301 -0.6607 -0.8433
H -2.2417 -0.9210 2.5253
H 2.3414 1.5312 -1.1287
H -0.8658 -1.7391 -3.3431
H -1.6305 0.1784 3.7559
O -0.9147 0.2572 -1.7564

Rotational constants (GHz): 2.037, 0.831, 0.754

**FC(F)(F)O[C@H](Oc1cccnc1)Oc1cc[nH]c1, C11H9F3N2O3**

28
FC(F)(F)O[C@H](Oc1cccnc1)Oc1cc[nH]c1
N -3.6097 -0.5876 0.8755
C 0.9580 -1.6727 -1.3723
C 0.6509 3.4134 -0.7559
O -0.7059 0.6608 -0.8148
C 1.6395 -0.9833 -0.3969
C -2.7138 -0.2264 -0.0370
H -0.2211 1.0108 1.9004
N 1.6359 -2.8544 -1.5474
C -1.4850 0.3493 0.2791
C -1.1583 0.5672 1.6093
H 1.3658 -3.5719 -2.1914
H -2.9668 -0.3882 -1.0771
H 3.4631 -1.4884 0.7813
H 0.0655 -1.4386 -1.9200
C -3.2956 -0.3817 2.1585
C 2.7415 -1.7593 0.0322
H -4.0360 -0.6842 2.8864
O 1.3631 0.2501 0.1483
O 0.6646 2.3190 0.0309
F 0.6741 4.4719 0.0280
F -0.4299 3.4759 -1.5304
F 1.7121 3.4596 -1.5656
H 1.0089 1.1543 -1.6541
C 0.6041 1.0774 -0.6446
C -2.0965 0.1853 2.5623
H -1.8916 0.3308 3.6128
H 3.3583 -3.7710 -0.6940
C 2.7050 -2.9180 -0.7035

Rotational constants (GHz): 0.386, 0.332, 0.208